# Calculated heats of reaction (isolated molecules, 298.15 K, ±0.4 to 0.9 kcal/mol)

reaction	type	reaction enthalpy (kcal/mol)	Gibbs energy of reaction (kcal/mol)	log10 K
CC(C)(CO)C1CC1 ⇌ CC(C)(C=O)C1CC1 + [H][H]	loss of hydrogen from the alcohol	17.6	8.4	-6.2
CC(C)(CO)C1CC1 + ClCl ⇌ CC(C)(C(O)Cl)C1CC1 + Cl	chlorination of a saturated carbon	-34.1	-33.2	24.4
CC(C)(CO)C1CC1 + ClCl ⇌ CC(C)(CO)C1(Cl)CC1 + Cl	chlorination of a saturated carbon	-28.6	-27.9	20.5
CC(C)(CO)C1CC1 + [H][H] ⇌ CCCC(C)(C)CO	opening of the three-membered ring with hydrogen	-35.4	-28.1	20.6
CC(C)(CO)C1CC1 + C ⇌ CC(C)CO + CC1CC1	exchange of groups with methane	5.1	2.3	-1.7
CC(C)(CO)C1CC1 + [H][H] ⇌ CC(C)C(C)(C)CO	opening of the three-membered ring with hydrogen	-35.0	-26.9	19.7
CCCN=O + ClCl ⇌ O=NCCCCl + Cl	chlorination of a saturated carbon	-28.2	-27.5	20.1
CCCN=O + ClCl ⇌ CC(Cl)CN=O + Cl	chlorination of a saturated carbon	-29.7	-29.0	21.3
CCCN=O + C ⇌ CC + CCN=O	exchange of groups with methane	2.1	1.7	-1.2
NC1CCC(Cc2ccccc2)C1 + ClCl ⇌ NC1CCC(Cc2cccc(Cl)c2)C1 + Cl	chlorination of the aromatic ring	-29.9	-29.3	21.5
NC1CCC(Cc2ccccc2)C1 + ClCl ⇌ NC1CCC(Cc2ccccc2)C1Cl + Cl	chlorination of a saturated carbon	-32.8	-32.7	24.0
NC1CCC(Cc2ccccc2)C1 + ClCl ⇌ NC1CCC(Cc2ccc(Cl)cc2)C1 + Cl	chlorination of the aromatic ring	-29.7	-29.0	21.3
NC1CCC(Cc2ccccc2)C1 + ClCl ⇌ NC1(Cl)CCC(Cc2ccccc2)C1 + Cl	chlorination of a saturated carbon	-37.8	-37.0	27.1
NC1CCC(Cc2ccccc2)C1 + O[N+](=O)[O-] ⇌ NC1CCC(Cc2ccc([N+](=O)[O-])cc2)C1 + O	nitration of the aromatic ring with nitric acid	-30.9	-29.8	21.9
NC1CCC(Cc2ccccc2)C1 + O[N+](=O)[O-] ⇌ NC1CCC(Cc2ccccc2[N+](=O)[O-])C1 + O	nitration of the aromatic ring with nitric acid	-28.1	-26.8	19.7
NC1CCC(Cc2ccccc2)C1 + C ⇌ CC1CCC(N)C1 + Cc1ccccc1	exchange of groups with methane	3.6	0.2	-0.2
CCc1nc(N(C)C)co1 + C ⇌ CC + Cc1nc(N(C)C)co1	exchange of groups with methane	2.2	1.2	-0.8
CCc1nc(N(C)C)co1 + ClCl ⇌ CCc1nc(N(C)C)c(Cl)o1 + Cl	chlorination of the aromatic ring	-23.9	-23.4	17.2
CCc1nc(N(C)C)co1 + ClCl ⇌ CC(Cl)c1nc(N(C)C)co1 + Cl	chlorination of a saturated carbon	-28.1	-27.3	20.0
CCc1nc(N(C)C)co1 + O[N+](=O)[O-] ⇌ CCc1nc(N(C)C)c([N+](=O)[O-])o1 + O	nitration of the aromatic ring with nitric acid	-25.0	-23.8	17.5
CCc1nc(N(C)C)co1 + ClCl ⇌ CCc1nc(N(C)CCl)co1 + Cl	chlorination of a saturated carbon	-33.6	-33.0	24.2
C[Si](C)(C)CC(=O)CC(O)CO + C ⇌ CC(=O)C[Si](C)(C)C + CC(O)CO	exchange of groups with methane	5.6	2.0	-1.5
C[Si](C)(C)CC(=O)CC(O)CO ⇌ C=C(O)CC(=O)C[Si](C)(C)C + O	loss of water	5.9	-5.3	3.9
C[Si](C)(C)CC(=O)CC(O)CO ⇌ C[Si](C)(C)CC(=O)CC(O)C=O + [H][H]	loss of hydrogen from the alcohol	18.3	9.6	-7.0
C[Si](C)(C)CC(=O)CC(O)CO + O ⇌ C[Si](C)(C)CC(O)(O)CC(O)CO	hydration of the carbonyl group	-2.4	10.5	-7.7
C[Si](C)(C)CC(=O)CC(O)CO + ClCl ⇌ C[Si](C)(C)CC(=O)C(Cl)C(O)CO + Cl	chlorination of a saturated carbon	-28.0	-27.0	19.8
C[Si](C)(C)CC(=O)CC(O)CO + C ⇌ CCO + C[Si](C)(C)CC(=O)CCO	exchange of groups with methane	8.4	5.6	-4.1
C[Si](C)(C)CC(=O)CC(O)CO ⇌ C[Si](C)(C)CC(=O)CC(=O)CO + [H][H]	loss of hydrogen from the alcohol	16.9	8.2	-6.0
C[Si](C)(C)CC(=O)CC(O)CO + NO ⇌ C[Si](C)(C)CC(CC(O)CO)=NO + O	oxime formation	-9.7	-7.8	5.7
CN(C)C1COC(S(C)(=O)=O)C1 + ClCl ⇌ CN(C)C1COC(Cl)(S(C)(=O)=O)C1 + Cl	chlorination of a saturated carbon	-29.4	-28.8	21.1
CN(C)C1COC(S(C)(=O)=O)C1 + ClCl ⇌ CN(C)C1(Cl)COC(S(C)(=O)=O)C1 + Cl	chlorination of a saturated carbon	-35.6	-34.7	25.5
CC(=O)CCC(N)C#N + O ⇌ CC(=O)CCC(N)C(N)=O	addition of water to the C≡N bond	-21.1	-9.6	7.0
CC(=O)CCC(N)C#N + C#N ⇌ CC(O)(C#N)CCC(N)C#N	addition of hydrogen cyanide to the carbonyl group	-8.7	2.5	-1.8
CC(=O)CCC(N)C#N + CN ⇌ CN=C(C)CCC(N)C#N + O	imine formation with methylamine	-1.9	0.4	-0.3
CC(=O)CCC(N)C#N + CO ⇌ COC(C)(O)CCC(N)C#N	addition of methanol to the carbonyl group	-7.4	5.9	-4.3
CC(=O)CCC(N)C#N + ClCl ⇌ N#CC(N)CCC(=O)CCl + Cl	chlorination of a saturated carbon	-23.6	-23.7	17.4
CC(=O)CCC(N)C#N + C ⇌ CC + N#CC(N)CCC=O	exchange of groups with methane	10.3	9.3	-6.8
CC(=O)CCC(N)C#N + C ⇌ CC(N)C#N + CCC(C)=O	exchange of groups with methane	3.5	0.4	-0.3
CC(=O)CCC(N)C#N + [H][H] ⇌ CC(O)CCC(N)C#N	hydrogenation of the C=O bond	-13.9	-4.4	3.2
CSC(C)CCS + ClCl ⇌ CSC(C)C(Cl)CS + Cl	chlorination of a saturated carbon	-29.7	-29.0	21.2
CSC(C)CCS + OO ⇌ CC(CCS)S(C)=O + O	oxidation of the sulfur atom with hydrogen peroxide	-52.0	-50.5	37.0
CSC(C)CCS + C ⇌ CCC(C)SC + CS	exchange of groups with methane	4.6	2.0	-1.5
CSC(C)CCS + ClCl ⇌ CSC(CCl)CCS + Cl	chlorination of a saturated carbon	-28.7	-28.4	20.8